# Computed electron affinities of radicals (isolated molecules, 298.15 K, ±2 kJ/mol)

{"radical": "CS[CH]C(=O)NCCO", "anion": "CS[CH-]C(=O)NCCO", "electron_affinity_kj_per_mol": 204}
{"radical": "CSCC(=O)[N]CCO", "anion": "CSCC(=O)[N-]CCO", "electron_affinity_kj_per_mol": 314}
{"radical": "CSCC(=O)NCC[O]", "anion": "CSCC(=O)NCC[O-]", "electron_affinity_kj_per_mol": 250}
{"radical": "[NH]C(=O)N1CCN(C(=O)O)CC1", "anion": "[NH-]C(=O)N1CCN(C(=O)O)CC1", "electron_affinity_kj_per_mol": 286}
{"radical": "NC(=O)N1CCN(C([O])=O)CC1", "anion": "NC(=O)N1CCN(C(=O)[O-])CC1", "electron_affinity_kj_per_mol": 350}
{"radical": "[S]CCCCCC1CC1", "anion": "[S-]CCCCCC1CC1", "electron_affinity_kj_per_mol": 201}
{"radical": "CC(C)([S])CC(F)(F)F", "anion": "CC(C)([S-])CC(F)(F)F", "electron_affinity_kj_per_mol": 243}
{"radical": "[CH2]C(=O)C1(C)CC(OCCC(N)=O)SCC1N", "anion": "[CH2-]C(=O)C1(C)CC(OCCC(N)=O)SCC1N", "electron_affinity_kj_per_mol": 260}
{"radical": "CC(=O)C1(C)CC(OC[CH]C(N)=O)SCC1N", "anion": "CC(=O)C1(C)CC(OC[CH-]C(N)=O)SCC1N", "electron_affinity_kj_per_mol": 208}
{"radical": "CC(=O)C1(C)CC(OCCC([NH])=O)SCC1N", "anion": "CC(=O)C1(C)CC(OCCC([NH-])=O)SCC1N", "electron_affinity_kj_per_mol": 299}
{"radical": "CC(=O)C1(C)CC(OCCC(N)=O)SCC1[NH]", "anion": "CC(=O)C1(C)CC(OCCC(N)=O)SCC1[NH-]", "electron_affinity_kj_per_mol": 170}
{"radical": "[O]C(=O)C1CN(C(F)(F)F)CCO1", "anion": "O=C([O-])C1CN(C(F)(F)F)CCO1", "electron_affinity_kj_per_mol": 375}